Calculated electron affinities of radicals (isolated molecules, 298.15 K, machine-learned potential, ±0.5 kcal/mol)

radical: anion | electron affinity (kcal/mol)
CCCC=C[CH]C(=O)OC: CCCC=C[CH-]C(=O)OC | 38.3
CCCC=C[CH]C(=O)OO: CCCC=C[CH-]C(=O)OO | 48.3
CCCC=CCC(=O)O[O]: CCCC=CCC(=O)O[O-] | 52.3
CCCC=C[CH]C=O: CCCC=C[CH-]C=O | 42.8